Calculated isomers of C7H8O (gas phase, 298.15 K, machine-learned potential, ±0.4 kcal/mol)

isomer	enthalpy above the lowest of these (kcal/mol)
C#C/C=C\CC(C)=O	0.0
C#CC[C@@H](C=C)C=O	10.6
C#CC[C@@H](O)C#CC	29.0